**Enthalpies of isomers, calculated (gas phase, 298.15 K)**

C9H8N2 (±0.02 eV)

isomer: relative enthalpy (eV)
C#CCc1nccc(C=C)n1: 2.115
c1c[nH]c(-c2ccncc2)c1: 0.000

C12H19NO (±0.01 eV)

N#C[C@H]1CCCC[C@@H]1C[C@@H]1CCCO1: 0.049
N#C[C@H]1CCCC[C@@H]1C[C@H]1CCCO1: 0.045
N#C[C@H]1CCCC[C@H]1C[C@H]1CCCO1: 0.017
N#C[C@H]1CCCC[C@H]1C[C@@H]1CCCO1: 0.000

C3H4N4O (±0.008 eV)

O/N=C/c1c[nH]nn1: 0.061
O/N=C\c1c[nH]nn1: 0.000

C10H11FO (±0.02 eV)

Fc1cccc(OCC2CC2)c1: 1.320
CCC(=O)Cc1ccc(F)cc1: 0.000

C6H13OPSi (±0.008 eV)

CP(C)/C=C/[C@H]([SiH3])C=O: 0.027
CP(C)/C=C\[C@H]([SiH3])C=O: 0.000

C4HFN2S (±0.016 eV)

C#Cc1nnsc1F: 2.578
N#Cc1nc(F)cs1: 0.041
N#Cc1csc(F)n1: 0.000

C12H16F3N5O3 (±0.014 eV)

N[C@]1(C(F)(F)F)CC[C@H]2CC[C@]2(NCc2nc(C(=O)O)n[nH]2)O1: 0.725
N[C@]1(C(F)(F)F)CC[C@@H]2CC[C@@]2(NCc2nc(C(=O)O)n[nH]2)O1: 0.645
N[C@]1(C(F)(F)F)CC[C@@H]2CC[C@]2(NCc2nc(C(=O)O)n[nH]2)O1: 0.140
N[C@]1(C(F)(F)F)CC[C@H]2CC[C@@]2(NCc2nc(C(=O)O)n[nH]2)O1: 0.000

C6H11NO2S (±0.009 eV)

CS[C@H]1C[C@@H](C(N)=O)CO1: 0.047
CS[C@H]1C[C@H](C(N)=O)CO1: 0.000